Calculated enthalpies of homolysis (gas phase, 298.15 K, machine-learned potential, ±0.02 eV):

**CC(C)CNS(=O)(=O)CCO**

bond	radicals formed	enthalpy of homolysis (eV)
O-H	CC(C)CNS(=O)(=O)CC[O] + [H]	4.632
C-H	[CH2]C(C)CNS(=O)(=O)CCO + [H]	4.410
C-H	CC(C)CNS(=O)(=O)[CH]CO + [H]	4.386
N-H	CC(C)C[N]S(=O)(=O)CCO + [H]	4.343
C-H	C[C](C)CNS(=O)(=O)CCO + [H]	4.235
C-H	CC(C)[CH]NS(=O)(=O)CCO + [H]	4.140
C-O	[CH2]CS(=O)(=O)NCC(C)C + [OH]	4.125
C-H	CC(C)CNS(=O)(=O)C[CH]O + [H]	4.023
C-C	[CH2]S(=O)(=O)NCC(C)C + [CH2]O	3.931
C-N	[CH2]C(C)C + [NH]S(=O)(=O)CCO	3.886
C-C	[CH3] + C[CH]CNS(=O)(=O)CCO	3.881
C-C	C[CH]C + [CH2]NS(=O)(=O)CCO	3.665
C-S	CC(C)CN[S](=O)=O + [CH2]CO	3.288
N-S	CC(C)C[NH] + O=[S](=O)CCO	3.258

**C=CCNS(=O)(=O)CSC**

bond	radicals formed	enthalpy of homolysis (eV)
C-H	[CH]=CCNS(=O)(=O)CSC + [H]	4.838
C-H	C=[C]CNS(=O)(=O)CSC + [H]	4.780
N-H	C=CC[N]S(=O)(=O)CSC + [H]	4.465
C-H	[CH2]SCS(=O)(=O)NCC=C + [H]	4.163
C-C	[CH]=C + [CH2]NS(=O)(=O)CSC	4.146
C-H	C=CCNS(=O)(=O)[CH]SC + [H]	4.051
C-H	C=C[CH]NS(=O)(=O)CSC + [H]	3.492
C-N	[CH2]C=C + CSCS([NH])(=O)=O	3.345
C-S	C=CCNS(=O)(=O)C[S] + [CH3]	3.314
C-S	[CH2]S(=O)(=O)NCC=C + C[S]	3.296
N-S	C=CC[NH] + CSC[S](=O)=O	3.281
C-S	C=CCN[S](=O)=O + [CH2]SC	2.917

**CN(C)CN(C)C(=O)CC(N)=O**

bond	radicals formed	enthalpy of homolysis (eV)
N-H	CN(C)CN(C)C(=O)CC([NH])=O + [H]	4.967
C-N	CN(C)CN(C)C(=O)C[C]=O + [NH2]	4.425
C-H	[CH2]N(CN(C)C)C(=O)CC(N)=O + [H]	4.091
C-N	C[N]CN(C)C + NC(=O)C[C]=O	4.071
C-H	CN(C)CN(C)C(=O)[CH]C(N)=O + [H]	4.043
C-H	[CH2]N(C)CN(C)C(=O)CC(N)=O + [H]	4.034
C-N	CN(C)C[N]C(=O)CC(N)=O + [CH3]	3.909
C-H	CN(C)[CH]N(C)C(=O)CC(N)=O + [H]	3.904
C-C	[CH2]C(=O)N(C)CN(C)C + N[C]=O	3.741
C-N	[CH2]N(C)C + C[N]C(=O)CC(N)=O	3.716
C-C	CN(C)CN(C)[C]=O + [CH2]C(N)=O	3.637
C-N	[CH3] + C[N]CN(C)C(=O)CC(N)=O	3.471
C-N	C[N]C + [CH2]N(C)C(=O)CC(N)=O	3.251

**O=C(O)NB(O)O**

bond	radicals formed	enthalpy of homolysis (eV)
B-O	O=C(O)N[B]O + [OH]	6.557
B-N	[NH]C(=O)O + O[B]O	6.104
O-H	[O]B(O)NC(=O)O + [H]	5.259
N-H	O=C(O)[N]B(O)O + [H]	5.229
C-N	O=[C]O + [NH]B(O)O	5.116
O-H	[O]C(=O)NB(O)O + [H]	4.885
C-O	O=[C]NB(O)O + [OH]	4.856

**FC(F)C1CN1C(F)F**

bond	radicals formed	enthalpy of homolysis (eV)
C-F	F[CH]N1CC1C(F)F + [F]	5.257
C-F	[F] + F[CH]C1CN1C(F)F	5.186
C-H	FC(F)C1[CH]N1C(F)F + [H]	4.715
C-H	FC(F)[C]1CN1C(F)F + [H]	4.696
C-H	F[C](F)N1CC1C(F)F + [H]	4.477
C-H	F[C](F)C1CN1C(F)F + [H]	4.426
C-C	F[CH]F + FC(F)N1[CH]C1	4.392
C-N	FC(F)C1C[N]1 + F[CH]F	3.964